Heats of reaction, calculated (isolated molecules, 298.15 K, from a machine-learned potential, ±0.7 kcal/mol)

reaction: type | heat of reaction (kcal/mol) | Gibbs energy of reaction (kcal/mol)
CC(=O)NC(N)C(=O)OCCN + chlorine, ClCl = NCCOC(=O)C(N)NC(=O)CCl + hydrogen chloride, Cl: chlorination of a saturated carbon | -26.9 | -26.0
CC(=O)NC(N)C(=O)OCCN + methane, C = ethane, CC + NCCOC(=O)C(N)NC=O: exchange of groups with methane | 9.3 | 9.1